Tautomers (computed, gas phase, 298.15 K, ±1.5 to 3 kJ/mol)

tautomer A,tautomer B,ΔH (A to B) (kJ/mol),ΔG (A to B) (kJ/mol)
O=NCC(Br)(NCCO)C1=NC(=CO)N=N1,O=Cc1nc(C(Br)(C=NO)NCCO)n[nH]1,-149.4,-148.2
O=CC1N=NC(C(Br)(CN=O)NCCO)=N1,O=Cc1nc(C(Br)(C=NO)NCCO)n[nH]1,-210.8,-206.7
O=Cc1n[nH]c(C(Br)(C=NO)NCCO)n1,O=Cc1nc(C(Br)(C=NO)NCCO)n[nH]1,-9.1,-12.8
O=Cc1nnc(C(Br)(C=NO)NCCO)[nH]1,O=Cc1nc(C(Br)(C=NO)NCCO)n[nH]1,-13.5,-11.2
O=CC1=NC(=O)Cc2nc(C=O)nc(C(F)F)c21,O=Cc1nc(C(F)F)c2c(C=O)nc(O)cc2n1,-49.5,-47.4
O=Cc1nc2cc(=O)nc(C=O)c-2c(C(F)F)[nH]1,O=Cc1nc(C(F)F)c2c(C=O)nc(O)cc2n1,-49.7,-49.5
O=Cc1nc(C(F)F)c2c(C=O)[nH]c(=O)cc2n1,O=Cc1nc(C(F)F)c2c(C=O)nc(O)cc2n1,-12.4,-11.7
O=Cc1nc(C(F)F)c2c(C=O)nc(=O)cc-2[nH]1,O=Cc1nc(C(F)F)c2c(C=O)nc(O)cc2n1,-55.2,-54.9
OC=C1N=CC(F)=N1,O=Cc1ncc(F)[nH]1,-35.3,-36.6
O=Cc1nc(F)c[nH]1,O=Cc1ncc(F)[nH]1,17.1,16.7
O=CC1N=CC(F)=N1,O=Cc1ncc(F)[nH]1,-66.8,-64.6